## Calculated vibrations (isolated molecules, harmonic)

### CC(=O)[C@H]1SCN[C@@]2(C(=O)[C@H]3CCc4ccccc4C3)OC[C@@H]12, C18H21NO3S

Frequencies (harmonic, cm-1): 16, 27, 32, 49, 64, 72, 112, 119, 136, 142, 148, 169, 191, 211, 213, 263, 275, 294, 313, 340, 350, 389, 421, 438, 448, 467, 486, 509, 515, 545, 588, 594, 626, 648, 684, 712, 718, 734, 744, 756, 759, 799, 823, 830, 873, 877, 885, 916, 923, 937, 963, 969, 981, 987, 990, 997, 1026, 1042, 1058, 1063, 1083, 1091, 1124, 1131, 1136, 1160, 1163, 1165, 1174, 1180, 1192, 1212, 1215, 1220, 1234, 1241, 1268, 1276, 1288, 1305, 1307, 1323, 1330, 1336, 1347, 1358, 1370, 1382, 1400, 1404, 1425, 1466, 1469, 1478, 1482, 1482, 1485, 1490, 1501, 1522, 1532, 1628, 1654, 1761, 1766, 3021, 3029, 3034, 3035, 3046, 3051, 3066, 3066, 3074, 3079, 3094, 3096, 3118, 3137, 3158, 3164, 3165, 3167, 3189, 3204, 3529
Zero-point energy: 953 kJ/mol
Entropy at 298.15 K (vibrations below 60 cm^-1 counted as 60): 629.1 J/(mol K)
Rotational constants (GHz): 0.749, 0.105, 0.099

### CC(=O)[C@H]1SCS[C@H]1OC(F)(F)F, C6H7F3O2S2

Frequencies (harmonic, cm-1): 30, 46, 56, 67, 104, 146, 176, 176, 200, 267, 306, 381, 421, 434, 486, 497, 542, 591, 630, 638, 712, 715, 747, 767, 791, 873, 877, 909, 980, 1014, 1035, 1089, 1110, 1201, 1213, 1219, 1243, 1255, 1266, 1296, 1306, 1376, 1399, 1463, 1469, 1478, 1770, 3051, 3083, 3099, 3114, 3125, 3149, 3170
Zero-point energy: 350 kJ/mol
Entropy at 298.15 K (vibrations below 60 cm^-1 counted as 60): 485.8 J/(mol K)
Rotational constants (GHz): 0.788, 0.574, 0.412

### CC(=O)[C@H]1c2c(CN)cncc2C[C@@](N)(C(=O)CN)[C@@H]1Cl, C14H19ClN4O2

Frequencies (harmonic, cm-1): 37, 44, 53, 70, 78, 90, 124, 132, 141, 148, 172, 180, 194, 206, 217, 233, 246, 257, 271, 288, 289, 319, 335, 356, 368, 382, 452, 472, 494, 512, 538, 568, 590, 617, 620, 638, 696, 729, 772, 781, 816, 854, 870, 897, 899, 912, 919, 934, 942, 974, 981, 993, 1002, 1023, 1032, 1066, 1070, 1102, 1127, 1165, 1170, 1176, 1183, 1193, 1197, 1217, 1236, 1244, 1254, 1290, 1292, 1317, 1328, 1333, 1360, 1370, 1384, 1393, 1399, 1403, 1429, 1457, 1467, 1475, 1479, 1486, 1508, 1540, 1615, 1631, 1656, 1672, 1679, 1768, 1769, 3013, 3034, 3048, 3048, 3074, 3079, 3091, 3093, 3105, 3124, 3149, 3157, 3164, 3483, 3492, 3507, 3560, 3579, 3582
Zero-point energy: 862 kJ/mol
Entropy at 298.15 K (vibrations below 60 cm^-1 counted as 60): 627.8 J/(mol K)
Rotational constants (GHz): 0.443, 0.228, 0.179

### CC(=O)[C@H]1c2c[nH]cc2[C@H](C#N)C[C@H]1[C@@H](C)[P@@](C)CC(C)(C)C, C19H29N2OP

Frequencies (harmonic, cm-1): 26, 30, 37, 49, 54, 62, 80, 100, 106, 126, 136, 161, 179, 186, 188, 218, 227, 234, 244, 250, 264, 270, 282, 296, 309, 313, 338, 341, 347, 358, 389, 398, 402, 433, 444, 465, 488, 504, 552, 564, 620, 642, 665, 680, 695, 709, 725, 745, 764, 778, 793, 802, 809, 828, 872, 887, 912, 915, 920, 939, 942, 951, 956, 961, 977, 1000, 1030, 1040, 1041, 1050, 1052, 1085, 1097, 1114, 1126, 1146, 1154, 1187, 1196, 1202, 1214, 1226, 1239, 1270, 1284, 1294, 1300, 1314, 1323, 1324, 1327, 1344, 1357, 1373, 1388, 1398, 1399, 1400, 1417, 1422, 1425, 1426, 1450, 1472, 1472, 1478, 1481, 1485, 1486, 1490, 1491, 1494, 1498, 1510, 1512, 1514, 1524, 1565, 1613, 1769, 2282, 2990, 3009, 3017, 3018, 3020, 3024, 3025, 3030, 3045, 3047, 3055, 3064, 3071, 3095, 3096, 3097, 3099, 3100, 3102, 3109, 3112, 3115, 3122, 3129, 3129, 3160, 3260, 3265, 3692
Zero-point energy: 1176 kJ/mol
Entropy at 298.15 K (vibrations below 60 cm^-1 counted as 60): 705.4 J/(mol K)
Rotational constants (GHz): 0.437, 0.135, 0.123

### CC(=O)[C@H]1c2c[nH]cc2[C@H](C#N)C[C@@H]1[C@@H](C)[P@](C)CC(C)(C)C, C19H29N2OP

Frequencies (harmonic, cm-1): 21, 37, 40, 46, 55, 85, 91, 107, 110, 128, 141, 150, 156, 186, 196, 221, 225, 237, 252, 252, 272, 282, 301, 319, 326, 333, 338, 354, 356, 392, 396, 400, 410, 424, 448, 471, 494, 504, 512, 574, 611, 634, 656, 660, 686, 714, 720, 721, 775, 777, 794, 820, 826, 849, 870, 884, 895, 902, 921, 938, 942, 951, 957, 961, 969, 999, 1026, 1036, 1040, 1049, 1055, 1082, 1087, 1107, 1136, 1147, 1158, 1181, 1205, 1210, 1212, 1216, 1235, 1279, 1283, 1292, 1301, 1310, 1312, 1315, 1318, 1322, 1354, 1375, 1378, 1382, 1391, 1398, 1400, 1417, 1424, 1425, 1448, 1470, 1472, 1475, 1482, 1485, 1486, 1492, 1494, 1498, 1503, 1510, 1514, 1522, 1524, 1565, 1612, 1760, 2280, 3008, 3012, 3013, 3019, 3023, 3029, 3038, 3045, 3046, 3047, 3059, 3062, 3076, 3089, 3092, 3094, 3099, 3101, 3108, 3111, 3116, 3117, 3117, 3121, 3124, 3161, 3262, 3265, 3689
Zero-point energy: 1176 kJ/mol
Entropy at 298.15 K (vibrations below 60 cm^-1 counted as 60): 696.3 J/(mol K)
Rotational constants (GHz): 0.305, 0.200, 0.186

### CC(=O)[C@H]1c2c[nH]cc2[C@H](C#N)C[C@@H]1[C@@H](C)[P@@](C)CC(C)(C)C, C19H29N2OP

Frequencies (harmonic, cm-1): 20, 31, 37, 53, 79, 90, 97, 104, 112, 115, 128, 137, 159, 171, 184, 208, 217, 238, 245, 256, 264, 273, 288, 304, 313, 322, 335, 351, 360, 377, 397, 406, 408, 424, 466, 475, 485, 497, 528, 561, 577, 607, 636, 666, 683, 705, 710, 740, 744, 780, 799, 804, 807, 864, 882, 904, 914, 922, 936, 941, 952, 956, 963, 971, 982, 1028, 1029, 1043, 1050, 1052, 1073, 1085, 1088, 1115, 1140, 1151, 1152, 1181, 1188, 1198, 1207, 1229, 1250, 1281, 1287, 1290, 1301, 1303, 1314, 1316, 1326, 1334, 1356, 1362, 1384, 1393, 1397, 1399, 1403, 1412, 1426, 1432, 1448, 1467, 1471, 1479, 1485, 1486, 1486, 1491, 1492, 1494, 1503, 1510, 1514, 1522, 1524, 1564, 1619, 1764, 2291, 2987, 3003, 3019, 3022, 3022, 3027, 3028, 3031, 3037, 3038, 3043, 3048, 3060, 3095, 3098, 3099, 3101, 3104, 3105, 3112, 3116, 3117, 3122, 3125, 3136, 3159, 3263, 3269, 3692
Zero-point energy: 1176 kJ/mol
Entropy at 298.15 K (vibrations below 60 cm^-1 counted as 60): 700.8 J/(mol K)
Rotational constants (GHz): 0.425, 0.145, 0.129